## Calculated conformers (gas phase, atoms numbered as in the SMILES, hydrogens last, machine-learned potential, ±0.4 kJ/mol)

### O[C@H](Cc1ccncc1)c1ccco1

{"conformer": "1", "shape": "H15-O1-C2-C3 58°; O1-C2-C3-C4 -59°; C2-C3-C4-C5 -85°; O1-C2-C10-C11 -2°", "energy_above_the_lowest_kj_per_mol": 0.0}
{"conformer": "2", "shape": "H15-O1-C2-C3 75°; O1-C2-C3-C4 173°; C2-C3-C4-C5 90°; O1-C2-C10-C11 -119°", "energy_above_the_lowest_kj_per_mol": 2.5}
{"conformer": "3", "shape": "H15-O1-C2-C3 74°; O1-C2-C3-C4 176°; C2-C3-C4-C5 91°; O1-C2-C10-C11 -120°", "energy_above_the_lowest_kj_per_mol": 2.6}
{"conformer": "4", "shape": "H15-O1-C2-C3 -60°; O1-C2-C3-C4 63°; C2-C3-C4-C5 -93°; O1-C2-C10-C11 4°", "energy_above_the_lowest_kj_per_mol": 4.6}
{"conformer": "5", "shape": "H15-O1-C2-C3 79°; O1-C2-C3-C4 -65°; C2-C3-C4-C5 -92°; O1-C2-C10-C11 -145°", "energy_above_the_lowest_kj_per_mol": 5.1}

### OB(O)CSSCC1CCC1

{"conformer": "1", "shape": "H12-O1-B2-O3 0°; O1-B2-O3-H13 -177°; O1-B2-C4-S5 161°; B2-C4-S5-S6 -65°; C4-S5-S6-C7 -85°", "energy_above_the_lowest_kj_per_mol": 0.0}
{"conformer": "2", "shape": "H12-O1-B2-O3 0°; O1-B2-O3-H13 -177°; O1-B2-C4-S5 159°; B2-C4-S5-S6 -62°; C4-S5-S6-C7 -93°", "energy_above_the_lowest_kj_per_mol": 1.5}
{"conformer": "3", "shape": "H12-O1-B2-O3 0°; O1-B2-O3-H13 177°; O1-B2-C4-S5 -158°; B2-C4-S5-S6 63°; C4-S5-S6-C7 84°", "energy_above_the_lowest_kj_per_mol": 3.0}

### CS/C=C/[C@H](O)CC#N

{"conformer": "1", "shape": "C1-S2-C3-C4 152°; C3-C4-C5-O6 -124°; C4-C5-O6-H16 50°; C4-C5-C7-C8 -66°", "energy_above_the_lowest_kj_per_mol": 0.0}
{"conformer": "2", "shape": "C1-S2-C3-C4 151°; C3-C4-C5-O6 -127°; C4-C5-O6-H16 50°; C4-C5-C7-C8 -66°", "energy_above_the_lowest_kj_per_mol": 0.1}
{"conformer": "3", "shape": "C1-S2-C3-C4 165°; C3-C4-C5-O6 -124°; C4-C5-O6-H16 49°; C4-C5-C7-C8 -65°", "energy_above_the_lowest_kj_per_mol": 0.2}
{"conformer": "4", "shape": "C1-S2-C3-C4 -177°; C3-C4-C5-O6 0°; C4-C5-O6-H16 174°; C4-C5-C7-C8 -179°", "energy_above_the_lowest_kj_per_mol": 1.4}
{"conformer": "5", "shape": "C1-S2-C3-C4 -177°; C3-C4-C5-O6 -8°; C4-C5-O6-H16 -63°; C4-C5-C7-C8 67°", "energy_above_the_lowest_kj_per_mol": 3.4}

### CC(C)/C=C/C(=O)OCc1ccc([N+](=O)[O-])cc1

{"conformer": "1", "shape": "C1-C2-C4-C5 -3°; C4-C5-C6-O7 -1°; C5-C6-O8-C9 178°; C6-O8-C9-C10 -83°; O8-C9-C10-C11 -78°", "energy_above_the_lowest_kj_per_mol": 0.0}
{"conformer": "2", "shape": "C1-C2-C4-C5 -125°; C4-C5-C6-O7 -2°; C5-C6-O8-C9 178°; C6-O8-C9-C10 -85°; O8-C9-C10-C11 -82°", "energy_above_the_lowest_kj_per_mol": 0.0}
{"conformer": "3", "shape": "C1-C2-C4-C5 -122°; C4-C5-C6-O7 1°; C5-C6-O8-C9 178°; C6-O8-C9-C10 -78°; O8-C9-C10-C11 147°", "energy_above_the_lowest_kj_per_mol": 1.3}
{"conformer": "4", "shape": "C1-C2-C4-C5 122°; C4-C5-C6-O7 -174°; C5-C6-O8-C9 -177°; C6-O8-C9-C10 85°; O8-C9-C10-C11 83°", "energy_above_the_lowest_kj_per_mol": 1.8}

### CC(C)/C=C\C(=O)OCc1ccc([N+](=O)[O-])cc1

{"conformer": "1", "shape": "C1-C2-C4-C5 -145°; C4-C5-C6-O7 -9°; C5-C6-O8-C9 -179°; C6-O8-C9-C10 83°; O8-C9-C10-C11 76°", "energy_above_the_lowest_kj_per_mol": 0.0}
{"conformer": "2", "shape": "C1-C2-C4-C5 -96°; C4-C5-C6-O7 8°; C5-C6-O8-C9 -178°; C6-O8-C9-C10 82°; O8-C9-C10-C11 -104°", "energy_above_the_lowest_kj_per_mol": 0.1}
{"conformer": "3", "shape": "C1-C2-C4-C5 -109°; C4-C5-C6-O7 3°; C5-C6-O8-C9 178°; C6-O8-C9-C10 -85°; O8-C9-C10-C11 97°", "energy_above_the_lowest_kj_per_mol": 0.2}
{"conformer": "4", "shape": "C1-C2-C4-C5 -136°; C4-C5-C6-O7 -10°; C5-C6-O8-C9 179°; C6-O8-C9-C10 -84°; O8-C9-C10-C11 -81°", "energy_above_the_lowest_kj_per_mol": 0.2}
{"conformer": "5", "shape": "C1-C2-C4-C5 -101°; C4-C5-C6-O7 9°; C5-C6-O8-C9 178°; C6-O8-C9-C10 -78°; O8-C9-C10-C11 -59°", "energy_above_the_lowest_kj_per_mol": 0.6}

### C#CCC/C=C\c1ccc(C)cc1

{"conformer": "1", "shape": "C2-C3-C4-C5 63°; C3-C4-C5-C6 133°; C5-C6-C7-C8 -141°", "energy_above_the_lowest_kj_per_mol": 0.0}
{"conformer": "2", "shape": "C2-C3-C4-C5 -179°; C3-C4-C5-C6 -109°; C5-C6-C7-C8 -142°", "energy_above_the_lowest_kj_per_mol": 0.2}
{"conformer": "3", "shape": "C2-C3-C4-C5 64°; C3-C4-C5-C6 -123°; C5-C6-C7-C8 -136°", "energy_above_the_lowest_kj_per_mol": 0.4}
{"conformer": "4", "shape": "C2-C3-C4-C5 -61°; C3-C4-C5-C6 -112°; C5-C6-C7-C8 -138°", "energy_above_the_lowest_kj_per_mol": 1.0}
{"conformer": "5", "shape": "C2-C3-C4-C5 -62°; C3-C4-C5-C6 -113°; C5-C6-C7-C8 43°", "energy_above_the_lowest_kj_per_mol": 1.1}